Bond strengths, computed (isolated molecules, 298.15 K, ±2 kJ/mol):

OCCc1nnon1:

bond: radicals formed; bond dissociation enthalpy (kJ/mol)
- C-C: [CH2]CO + [c]1nnon1; 493
- O-H: [O]CCc1nnon1 + [H] (hydrogen atom); 448
- C-H: O[CH]Cc1nnon1 + [H] (hydrogen atom); 402
- C-O: [OH] (hydroxyl radical) + [CH2]Cc1nnon1; 401
- C-H: OC[CH]c1nnon1 + [H] (hydrogen atom); 387
- C-C: [CH2]O + [CH2]c1nnon1; 331

COC1CC(SC)CCC1=O:

- C-H: COC1[CH]C(SC)CCC1=O + [H] (hydrogen atom); 413
- C-H: COC1CC(SC)[CH]CC1=O + [H] (hydrogen atom); 410
- C-H: [CH2]OC1CC(SC)CCC1=O + [H] (hydrogen atom); 409
- C-H: [CH2]SC1CCC(=O)C(OC)C1 + [H] (hydrogen atom); 391
- C-H: COC1C[C](SC)CCC1=O + [H] (hydrogen atom); 388
- C-H: COC1CC(SC)C[CH]C1=O + [H] (hydrogen atom); 383
- C-H: CO[C]1CC(SC)CCC1=O + [H] (hydrogen atom); 346
- C-O: [CH3] (methyl radical) + CSC1CCC(=O)C([O])C1; 345
- C-O: C[O] (methoxy radical) + CSC1C[CH]C(=O)CC1; 324
- C-S: COC1CC([S])CCC1=O + [CH3] (methyl radical); 309
- C-S: COC1C[CH]CCC1=O + C[S]; 304

FCc1cccc(F)c1:

- C-F: FCc1c[c]ccc1 + [F] (fluorine atom); 529
- C-H: FCc1cc[c]c(F)c1 + [H] (hydrogen atom); 484
- C-H: FCc1[c]c(F)ccc1 + [H] (hydrogen atom); 483
- C-H: FCc1[c]ccc(F)c1 + [H] (hydrogen atom); 475
- C-H: FCc1c[c]cc(F)c1 + [H] (hydrogen atom); 473
- C-C: [CH2]F + Fc1c[c]ccc1; 433
- C-F: [F] (fluorine atom) + [CH2]c1cccc(F)c1; 414
- C-H: F[CH]c1cccc(F)c1 + [H] (hydrogen atom); 365

COC(=O)c1nc(Br)co1:

- C-H: COC(=O)c1nc(Br)[c]o1 + [H] (hydrogen atom); 515
- C-C: CO[C]=O + Brc1co[c]n1; 457
- C-O: C[O] (methoxy radical) + O=[C]c1nc(Br)co1; 422
- C-H: [CH2]OC(=O)c1nc(Br)co1 + [H] (hydrogen atom); 417
- C-O: [CH3] (methyl radical) + [O]C(=O)c1nc(Br)co1; 377
- C-Br: COC(=O)c1n[c]co1 + [Br] (bromine atom); 356